**Bond dissociation enthalpy by substituent, computed (gas phase, 298.15 K, machine-learned potential, ±0.5 kcal/mol)**

substituent: molecule | product | bond dissociation enthalpy (kcal/mol)
2-thienyl: NCBCc1cccs1 | NCB[CH]c1cccs1 + [H] | 77.4
4-methoxyphenyl: COc1ccc(CBCN)cc1 | COc1ccc([CH]BCN)cc1 + [H] | 80.6
cyano: N#CCBCN | N#C[CH]BCN + [H] | 88.6
methyl: CCBCN | C[CH]BCN + [H] | 89.3
fluoromethyl: NCBCCF | NCB[CH]CF + [H] | 91.8
H: CBCN | [CH2]BCN + [H] | 95.4
trimethylsilyl: C[Si](C)(C)CBCN | C[Si](C)(C)[CH]BCN + [H] | 97.5

tert-butyl: CC(C)(C)c1cccc(-c2ccccc2)c1 | CC(C)(C)c1[c]ccc(-c2ccccc2)c1 + [H] | 111.6
cyclopropyl: c1ccc(-c2cccc(C3CC3)c2)cc1 | [c]1ccc(-c2ccccc2)cc1C1CC1 + [H] | 112.4
methyl: Cc1cccc(-c2ccccc2)c1 | Cc1[c]ccc(-c2ccccc2)c1 + [H] | 112.8
phenyl: c1ccc(-c2cccc(-c3ccccc3)c2)cc1 | [c]1ccc(-c2ccccc2)cc1-c1ccccc1 + [H] | 112.9
methoxy: COc1cccc(-c2ccccc2)c1 | COc1[c]ccc(-c2ccccc2)c1 + [H] | 112.9
H: biphenyl (c1ccc(-c2ccccc2)cc1) | [c]1ccc(-c2ccccc2)cc1 + [H] | 113.0
chloromethyl: ClCc1cccc(-c2ccccc2)c1 | ClCc1[c]ccc(-c2ccccc2)c1 + [H] | 113.4
formyl: O=Cc1cccc(-c2ccccc2)c1 | O=Cc1[c]ccc(-c2ccccc2)c1 + [H] | 113.7
methoxycarbonyl: COC(=O)c1cccc(-c2ccccc2)c1 | COC(=O)c1[c]ccc(-c2ccccc2)c1 + [H] | 114.0
cyano: N#Cc1cccc(-c2ccccc2)c1 | N#Cc1[c]ccc(-c2ccccc2)c1 + [H] | 114.9
fluoro: Fc1cccc(-c2ccccc2)c1 | Fc1[c]ccc(-c2ccccc2)c1 + [H] | 115.5

amino: Nc1cc(Br)[nH]n1 | NC1=N[N]C(Br)=C1 + [H] | 91.2
methylthio: CSc1cc(Br)[nH]n1 | CSC1=N[N]C(Br)=C1 + [H] | 94.9
acetamido: CC(=O)Nc1cc(Br)[nH]n1 | CC(=O)NC1=N[N]C(Br)=C1 + [H] | 95.7
mercapto: Sc1cc(Br)[nH]n1 | SC1=N[N]C(Br)=C1 + [H] | 96.3
hydroxy: Oc1cc(Br)[nH]n1 | OC1=N[N]C(Br)=C1 + [H] | 96.7
phenoxy: Brc1cc(Oc2ccccc2)n[nH]1 | BrC1=CC(Oc2ccccc2)=N[N]1 + [H] | 96.9
vinyl: C=Cc1cc(Br)[nH]n1 | C=CC1=N[N]C(Br)=C1 + [H] | 98.5
4-pyridyl: Brc1cc(-c2ccncc2)n[nH]1 | BrC1=CC(c2ccncc2)=N[N]1 + [H] | 100.6
ethynyl: C#Cc1cc(Br)[nH]n1 | C#CC1=N[N]C(Br)=C1 + [H] | 101.1
aminomethyl: NCc1cc(Br)[nH]n1 | NCC1=N[N]C(Br)=C1 + [H] | 102.0
propargyl: C#CCc1cc(Br)[nH]n1 | C#CCC1=N[N]C(Br)=C1 + [H] | 102.1
fluoro: Fc1cc(Br)[nH]n1 | FC1=N[N]C(Br)=C1 + [H] | 102.5
H: Brc1ccn[nH]1 | BrC1=CC=N[N]1 + [H] | 104.5
cyano: N#Cc1cc(Br)[nH]n1 | N#CC1=N[N]C(Br)=C1 + [H] | 105.2
carboxy: O=C(O)c1cc(Br)[nH]n1 | O=C(O)C1=N[N]C(Br)=C1 + [H] | 106.1
trifluoromethyl: FC(F)(F)c1cc(Br)[nH]n1 | FC(F)(F)C1=N[N]C(Br)=C1 + [H] | 106.3
formyl: O=Cc1cc(Br)[nH]n1 | O=CC1=N[N]C(Br)=C1 + [H] | 106.3